Computed conformers (gas phase, atoms numbered as in the SMILES, hydrogens last, ±0.4 kJ/mol)

CP(C)[C@H]1c2c(Cl)ccc(C#N)c2[C@H]1S(N)(=O)=O

conformer	shape	energy above the lowest (kJ/mol)
1	C1-P2-C4-C5 93°; C13-C14-S15-N16 168°; C14-S15-N16-H29 -64°	0.00
2	C1-P2-C4-C5 69°; C13-C14-S15-N16 44°; C14-S15-N16-H29 95°	4.27
3	C1-P2-C4-C5 71°; C13-C14-S15-N16 -84°; C14-S15-N16-H29 -125°	7.62
4	C1-P2-C4-C5 97°; C13-C14-S15-N16 56°; C14-S15-N16-H29 109°	11.16
5	C1-P2-C4-C5 -177°; C13-C14-S15-N16 -85°; C14-S15-N16-H29 -126°	11.77

CP(C)[C@H]1c2c(Cl)ccc(C#N)c2[C@@H]1S(N)(=O)=O

conformer	shape	energy above the lowest (kJ/mol)
1	C1-P2-C4-C5 -174°; C13-C14-S15-N16 75°; C14-S15-N16-H29 71°	0.00
2	C1-P2-C4-C5 -173°; C13-C14-S15-N16 76°; C14-S15-N16-H29 -103°	1.60
3	C1-P2-C4-C5 -56°; C13-C14-S15-N16 77°; C14-S15-N16-H29 123°	2.26
4	C1-P2-C4-C5 -19°; C13-C14-S15-N16 80°; C14-S15-N16-H29 -103°	5.80
5	C1-P2-C4-C5 -172°; C13-C14-S15-N16 -49°; C14-S15-N16-H29 -121°	8.25

Cc1ccc(/C=C/C=C/N(C)C)cc1

conformer	shape	energy above the lowest (kJ/mol)
1	C4-C5-C6-C7 -178°; C6-C7-C8-C9 -179°; C8-C9-N10-C11 149°	0.00
2	C4-C5-C6-C7 164°; C6-C7-C8-C9 -30°; C8-C9-N10-C11 6°	11.79
3	C4-C5-C6-C7 165°; C6-C7-C8-C9 -30°; C8-C9-N10-C11 -10°	15.35

Cc1ccc(/C=C/C=C\N(C)C)cc1

conformer	shape	energy above the lowest (kJ/mol)
1	C4-C5-C6-C7 -178°; C6-C7-C8-C9 -177°; C8-C9-N10-C11 -151°	0.00
2	C4-C5-C6-C7 -4°; C6-C7-C8-C9 177°; C8-C9-N10-C11 150°	0.02
3	C4-C5-C6-C7 -166°; C6-C7-C8-C9 19°; C8-C9-N10-C11 -175°	11.09
4	C4-C5-C6-C7 15°; C6-C7-C8-C9 41°; C8-C9-N10-C11 -150°	14.15

Cc1ccc(/C=C\C=C\N(C)C)cc1

conformer	shape	energy above the lowest (kJ/mol)
1	C4-C5-C6-C7 -143°; C6-C7-C8-C9 -178°; C8-C9-N10-C11 -149°	0.00
2	C4-C5-C6-C7 -143°; C6-C7-C8-C9 -178°; C8-C9-N10-C11 -9°	0.08
3	C4-C5-C6-C7 -144°; C6-C7-C8-C9 -177°; C8-C9-N10-C11 9°	0.10
4	C4-C5-C6-C7 -142°; C6-C7-C8-C9 -178°; C8-C9-N10-C11 -149°	0.13
5	C4-C5-C6-C7 -137°; C6-C7-C8-C9 33°; C8-C9-N10-C11 -149°	16.02

CSCOc1cccc(C=O)c1

conformer	shape	energy above the lowest (kJ/mol)
1	C1-S2-C3-O4 66°; S2-C3-O4-C5 75°; C3-O4-C5-C6 179°; C8-C9-C10-O11 -1°	0.00
2	C1-S2-C3-O4 -66°; S2-C3-O4-C5 -75°; C3-O4-C5-C6 0°; C8-C9-C10-O11 1°	0.16
3	C1-S2-C3-O4 -69°; S2-C3-O4-C5 178°; C3-O4-C5-C6 -177°; C8-C9-C10-O11 -180°	1.57
4	C1-S2-C3-O4 68°; S2-C3-O4-C5 -177°; C3-O4-C5-C6 -5°; C8-C9-C10-O11 0°	5.28
5	C1-S2-C3-O4 -68°; S2-C3-O4-C5 177°; C3-O4-C5-C6 -175°; C8-C9-C10-O11 1°	5.57